## Bond dissociation enthalpy by substituent (calculated, gas phase, 298.15 K, ±1.9 kJ/mol)

substituent: molecule; product; bond dissociation enthalpy (kJ/mol)
H: NCCC(=O)O; [NH]CCC(=O)O + [H]; 422.6
carboxymethyl: NC(CC(=O)O)CC(=O)O; [NH]C(CC(=O)O)CC(=O)O + [H]; 425.5
fluoromethyl: NC(CF)CC(=O)O; [NH]C(CF)CC(=O)O + [H]; 425.6
methoxymethyl: COCC(N)CC(=O)O; COCC([NH])CC(=O)O + [H]; 428.8
carboxy: NC(CC(=O)O)C(=O)O; [NH]C(CC(=O)O)C(=O)O + [H]; 431.3

dimethylamino: CN(C)c1cccc(CCC(C)(C)C)c1; CN(C)c1c[c]ccc1 + [CH2]CC(C)(C)C; 426.2
methyl: Cc1cccc(CCC(C)(C)C)c1; Cc1c[c]ccc1 + [CH2]CC(C)(C)C; 427.2
aminomethyl: CC(C)(C)CCc1cccc(CN)c1; [CH2]CC(C)(C)C + NCc1c[c]ccc1; 427.7
chloro: CC(C)(C)CCc1cccc(Cl)c1; [CH2]CC(C)(C)C + Clc1c[c]ccc1; 430.0
formyl: CC(C)(C)CCc1cccc(C=O)c1; [CH2]CC(C)(C)C + O=Cc1c[c]ccc1; 430.5

allyl: C=CCC(CO)CC(=O)OC; C=CCC([CH]O)CC(=O)OC + [H]; 387.0
trimethylsilyl: COC(=O)CC(CO)[Si](C)(C)C; COC(=O)CC([CH]O)[Si](C)(C)C + [H]; 388.3
H: COC(=O)CCCO; COC(=O)CC[CH]O + [H]; 390.5
carboxymethyl: COC(=O)CC(CO)CC(=O)O; COC(=O)CC([CH]O)CC(=O)O + [H]; 392.1
2-thienyl: COC(=O)CC(CO)c1cccs1; COC(=O)CC([CH]O)c1cccs1 + [H]; 393.0